## Computed conformers of CC#CC(=O)/C=C/[C@H](O)C#N (isolated molecules, atoms numbered as in the SMILES, hydrogens last, machine-learned potential, ±0.1 kcal/mol)

{"conformer": "1", "shape": "C3-C4-C6-C7 -1°; C6-C7-C8-O9 124°; C7-C8-O9-H18 -61°", "energy_above_the_lowest_kcal_per_mol": 0.00}
{"conformer": "2", "shape": "C3-C4-C6-C7 2°; C6-C7-C8-O9 -6°; C7-C8-O9-H18 -65°", "energy_above_the_lowest_kcal_per_mol": 0.22}
{"conformer": "3", "shape": "C3-C4-C6-C7 -1°; C6-C7-C8-O9 -1°; C7-C8-O9-H18 180°", "energy_above_the_lowest_kcal_per_mol": 0.51}
{"conformer": "4", "shape": "C3-C4-C6-C7 179°; C6-C7-C8-O9 124°; C7-C8-O9-H18 -57°", "energy_above_the_lowest_kcal_per_mol": 0.53}
{"conformer": "5", "shape": "C3-C4-C6-C7 -1°; C6-C7-C8-O9 -117°; C7-C8-O9-H18 -66°", "energy_above_the_lowest_kcal_per_mol": 1.19}